Geometry and vibrations, calculated (gas phase, Å, at the energy minimum):

**CCN(C)c1nc2ccc([N+](=O)[O-])cc2[nH]1, C10H12N4O2**

28
CCN(C)c1nc2ccc([N+](=O)[O-])cc2[nH]1
C 2.7737 2.3822 -0.7578
C 1.5794 2.8305 0.0696
N 0.3189 2.2538 -0.3865
C -0.2348 2.7405 -1.6323
C 0.0544 0.9782 -0.0093
N 0.6999 0.3181 0.9299
C 0.0585 -0.9003 1.0044
C 0.3184 -1.9914 1.8318
C -0.4802 -3.1179 1.7053
C -1.5131 -3.1406 0.7665
N -2.3354 -4.3429 0.6570
O -2.0716 -5.2882 1.3870
O -3.2461 -4.3381 -0.1629
C -1.8040 -2.0758 -0.0791
C -0.9942 -0.9690 0.0695
N -0.9662 0.2536 -0.5793
H 3.6867 2.8406 -0.3803
H 2.8835 1.3009 -0.6983
H 2.6620 2.6683 -1.8038
H 1.4644 3.9136 0.0328
H 1.7089 2.5372 1.1076
H -1.3239 2.6918 -1.6132
H 0.1310 2.1924 -2.5058
H 0.0380 3.7864 -1.7427
H 1.1215 -1.9546 2.5523
H -0.3222 -3.9882 2.3215
H -2.6125 -2.1446 -0.7894
H -1.5951 0.5635 -1.2946

Vibrational wavenumbers, cm⁻¹: 44, 50, 68, 93, 126, 134, 173, 194, 219, 257, 267, 302, 339, 352, 383, 406, 431, 460, 528, 553, 581, 592, 661, 703, 741, 747, 775, 796, 831, 846, 856, 895, 905, 962, 974, 985, 1052, 1092, 1103, 1115, 1136, 1147, 1203, 1245, 1261, 1270, 1317, 1330, 1373, 1379, 1397, 1403, 1418, 1454, 1464, 1489, 1500, 1503, 1506, 1511, 1514, 1526, 1576, 1625, 1651, 1686, 3006, 3041, 3064, 3078, 3113, 3130, 3138, 3142, 3213, 3232, 3237, 3690
Zero-point energy: 583.5 kJ/mol
Entropy at 298.15 K (vibrations below 60 cm^-1 counted as 60): 502.5 J/(mol K)
Rotational constants (GHz): 1.660, 0.243, 0.218

**CCN(C)c1nnc(C[C@](N)(O)c2cnno2)c(C(=O)O)n1, C11H15N7O4**

37
CCN(C)c1nnc(C[C@](N)(O)c2cnno2)c(C(=O)O)n1
C 4.6197 -0.8570 0.0873
C 3.7807 -1.8782 0.8376
N 2.7268 -1.2571 1.6330
C 3.0723 -0.6791 2.9191
C 1.5497 -0.9312 1.0683
N 1.3232 -1.3383 -0.2051
N 0.1395 -1.1214 -0.7250
C -0.8159 -0.4654 -0.0460
C -2.1263 -0.3165 -0.7552
C -2.1431 0.9157 -1.6837
N -1.3148 0.6802 -2.8276
O -1.6996 2.0720 -0.9904
C -3.5486 1.1349 -2.1723
C -4.1537 0.9479 -3.3690
N -5.4715 1.3125 -3.2070
N -5.6888 1.6870 -2.0329
O -4.4503 1.5872 -1.3035
C -0.4998 0.0307 1.2203
C -1.4191 0.8875 2.0628
O -2.4625 1.3439 1.6738
O -0.9591 1.1043 3.2891
N 0.6714 -0.2154 1.7903
H 4.0013 -0.3105 -0.6227
H 5.0762 -0.1443 0.7737
H 5.4159 -1.3548 -0.4640
H 3.3146 -2.5693 0.1422
H 4.3969 -2.4546 1.5265
H 2.3411 -0.9580 3.6749
H 4.0438 -1.0662 3.2117
H 3.1227 0.4099 2.8740
H -2.9358 -0.2191 -0.0372
H -2.2916 -1.2021 -1.3666
H -0.4459 0.2395 -2.5538
H -1.1029 1.5622 -3.2755
H -2.2224 2.1579 -0.1816
H -3.7591 0.5886 -4.2983
H -0.0847 0.6766 3.3329

Vibrational wavenumbers, cm⁻¹: 27, 34, 46, 51, 59, 64, 80, 113, 119, 142, 157, 163, 190, 192, 223, 243, 272, 304, 315, 340, 364, 383, 394, 408, 431, 446, 476, 490, 500, 530, 552, 600, 609, 642, 678, 688, 710, 739, 743, 761, 790, 794, 806, 839, 852, 858, 891, 924, 946, 968, 979, 1033, 1038, 1078, 1090, 1101, 1107, 1121, 1133, 1151, 1157, 1203, 1228, 1242, 1262, 1285, 1303, 1321, 1351, 1354, 1381, 1398, 1402, 1419, 1430, 1435, 1446, 1458, 1477, 1490, 1493, 1502, 1509, 1516, 1540, 1588, 1613, 1616, 1670, 1822, 3036, 3042, 3072, 3085, 3108, 3116, 3130, 3146, 3151, 3152, 3316, 3505, 3595, 3600, 3729
Zero-point energy: 750.5 kJ/mol
Entropy at 298.15 K (vibrations below 60 cm^-1 counted as 60): 631.1 J/(mol K)
Rotational constants (GHz): 0.640, 0.147, 0.126

**CCN(C)c1nnc(/N=N\c2nnn[nH]2)[nH]1, C6H10N10**

26
CCN(C)c1nnc(/N=N\c2nnn[nH]2)[nH]1
C 2.7776 -0.2080 2.0309
C 1.7306 -1.3098 2.1249
N 0.3596 -0.8355 2.0069
C -0.2256 -0.1844 3.1691
C -0.0781 -0.4075 0.7995
N -1.1280 0.3827 0.6022
N -1.2751 0.5170 -0.7481
C -0.3237 -0.1649 -1.3471
N 0.0764 -0.4063 -2.6569
N -0.4587 0.0002 -3.7216
C -1.5957 0.7981 -3.8302
N -2.0253 1.1280 -5.0428
N -3.1101 1.8860 -4.8556
N -3.3627 2.0347 -3.5806
N -2.4249 1.3598 -2.9295
N 0.4621 -0.7614 -0.3915
H 2.7209 0.3086 1.0731
H 2.6382 0.5276 2.8209
H 3.7770 -0.6281 2.1316
H 1.9023 -2.0733 1.3639
H 1.8016 -1.8208 3.0836
H -1.2984 -0.1046 3.0286
H 0.1757 0.8192 3.3271
H -0.0184 -0.7984 4.0420
H -2.3476 1.2911 -1.9077
H 1.2501 -1.3501 -0.5929

Vibrational wavenumbers, cm⁻¹: 22, 50, 72, 96, 110, 124, 155, 174, 194, 222, 259, 268, 307, 343, 407, 441, 518, 533, 555, 589, 644, 683, 689, 722, 741, 764, 798, 816, 904, 916, 996, 1024, 1046, 1058, 1078, 1096, 1105, 1114, 1134, 1149, 1157, 1179, 1225, 1256, 1272, 1333, 1358, 1386, 1397, 1420, 1429, 1448, 1461, 1480, 1496, 1501, 1503, 1508, 1520, 1523, 1557, 1658, 3030, 3045, 3047, 3099, 3116, 3126, 3131, 3166, 3256, 3668
Zero-point energy: 518.4 kJ/mol
Entropy at 298.15 K (vibrations below 60 cm^-1 counted as 60): 502.6 J/(mol K)
Rotational constants (GHz): 1.681, 0.238, 0.216